Calculated conformers of N#C[C@@H](C[SiH3])Cc1ccccc1 (gas phase, atoms numbered as in the SMILES, hydrogens last, machine-learned potential, ±0.004 eV)

conformer  shape                                                  ΔE (eV)
1          C2-C3-C4-Si5 -65°; C2-C3-C6-C7 173°; C3-C6-C7-C8 105°  0.000
2          C2-C3-C4-Si5 -166°; C2-C3-C6-C7 -66°; C3-C6-C7-C8 80°  0.004
3          C2-C3-C4-Si5 -62°; C2-C3-C6-C7 62°; C3-C6-C7-C8 85°    0.011
4          C2-C3-C4-Si5 59°; C2-C3-C6-C7 174°; C3-C6-C7-C8 -72°   0.012
5          C2-C3-C4-Si5 -173°; C2-C3-C6-C7 61°; C3-C6-C7-C8 87°   0.018